## Torsional profiles of CC(=O)C1=NOCC1, calculated (gas phase, the rest relaxed at each angle, atoms numbered as in the SMILES, hydrogens last, ±0.1 kcal/mol)

C1-C2-C4-N5 angle (degrees),energy (kcal/mol)
0,0.0
15,0.2
30,1.0
45,2.4
60,4.3
75,6.2
90,7.7
105,8.0
120,7.6
135,7.1
150,6.8
165,6.7
180,6.8
195,6.7
210,6.8
225,7.1
240,7.6
255,8.0
270,7.7
285,6.2
300,4.3
315,2.4
330,1.0
345,0.2